**Dissociation curves (calculated, gas phase, molecules kept rigid in the shapes that they have in contact, zero with the same shapes far apart, ±0.1 kcal/mol)**

NCCC(=O)F and c1cc[nH]c1 (pyrrole), C···N:

| distance (Å) | energy (kcal/mol) |
| --- | --- |
| 2.68 | -3.6 |
| 2.88 | -6.6 |
| 3.08 | -7.2 |
| 3.28 | -6.8 |
| 3.48 | -6.0 |
| 3.78 | -4.8 |
| 4.08 | -3.7 |
| 4.58 | -2.4 |
| 5.08 | -1.6 |
| 6.08 | -0.8 |
| 7.08 | -0.5 |
| 9.08 | -0.2 |

NN (hydrazine) and ClCl (chlorine), N···Cl:

| distance (Å) | energy (kcal/mol) |
| --- | --- |
| 2.12 | -1.8 |
| 2.32 | -5.5 |
| 2.52 | -6.3 |
| 2.72 | -5.9 |
| 2.92 | -5.0 |
| 3.22 | -3.7 |
| 3.52 | -2.6 |
| 4.02 | -1.4 |
| 4.52 | -0.8 |
| 5.52 | -0.3 |
| 6.52 | -0.1 |
| 8.52 | 0.0 |

c1ccsc1 (thiophene) and NN (hydrazine), S···N:

| distance (Å) | energy (kcal/mol) |
| --- | --- |
| 3.36 | -1.5 |
| 3.56 | -3.1 |
| 3.76 | -3.5 |
| 3.96 | -3.2 |
| 4.16 | -2.8 |
| 4.46 | -2.1 |
| 4.76 | -1.6 |
| 5.26 | -0.9 |
| 5.76 | -0.6 |
| 6.76 | -0.2 |
| 7.76 | -0.1 |
| 9.76 | 0.0 |

FCCBr and N (ammonia), C···N:

| distance (Å) | energy (kcal/mol) |
| --- | --- |
| 2.97 | -1.7 |
| 3.17 | -3.5 |
| 3.37 | -3.8 |
| 3.57 | -3.6 |
| 3.77 | -3.2 |
| 4.07 | -2.5 |
| 4.37 | -1.8 |
| 4.87 | -1.1 |
| 5.37 | -0.7 |
| 6.37 | -0.3 |
| 7.37 | -0.2 |
| 9.37 | -0.1 |

C/C=C/C and O=c1cc[nH]c(=O)[nH]1 (uracil), C···H:

| distance (Å) | energy (kcal/mol) |
| --- | --- |
| 1.93 | -3.2 |
| 2.13 | -5.6 |
| 2.33 | -6.2 |
| 2.53 | -5.8 |
| 2.73 | -5.2 |
| 3.03 | -4.0 |
| 3.33 | -3.0 |
| 3.83 | -1.8 |
| 4.33 | -1.1 |
| 5.33 | -0.4 |
| 6.33 | -0.2 |
| 8.33 | -0.1 |

c1ccsc1 (thiophene) and C=O (formaldehyde), S···C:

| distance (Å) | energy (kcal/mol) |
| --- | --- |
| 3.00 | -1.5 |
| 3.20 | -2.7 |
| 3.40 | -3.0 |
| 3.60 | -2.9 |
| 3.80 | -2.5 |
| 4.10 | -2.0 |
| 4.40 | -1.5 |
| 4.90 | -0.9 |
| 5.40 | -0.6 |
| 6.40 | -0.3 |
| 7.40 | -0.1 |
| 9.40 | 0.0 |